## Bond lengths and angles, computed (isolated molecules, atoms numbered as in the SMILES, hydrogens last)

### CO/C=C(\O)CC#N

bond	length (Å)
C1-O2	1.420
O2-C3	1.371
C3=C4	1.333
C4-O5	1.362
C4-C6	1.494
C6-C7	1.460
C7#N8	1.155
C1-H9	1.085
C1-H10	1.091
C1-H11	1.091
C3-H12	1.080
O5-H13	0.964
C6-H14	1.091
C6-H15	1.091

angle	value (degrees)
C1-O2-C3	113.1
O2-C3-C4	118.0
C3-C4-O5	122.4
C3-C4-C6	126.0
O5-C4-C6	111.7
C4-C6-C7	112.7
C6-C7-N8	179.5

### C=C(C)/C=N/Cc1ccncc1

bond	length (Å)
C1=C2	1.339
C2-C3	1.496
C2-C4	1.465
C4=N5	1.273
N5-C6	1.447
C6-C7	1.508
C7:C8	1.388
C8:C9	1.392
C9:N10	1.333
N10:C11	1.337
C11:C12	1.386
C12:C7	1.393
C1-H13	1.082
C1-H14	1.081
C3-H15	1.089
C3-H16	1.089
C3-H17	1.087
C4-H18	1.097
C6-H19	1.098
C6-H20	1.093
C8-H21	1.080
C9-H22	1.083
C11-H23	1.082
C12-H24	1.082

angle	value (degrees)
C1-C2-C3	123.7
C1-C2-C4	118.5
C3-C2-C4	117.8
C2-C4-N5	121.8
C4-N5-C6	116.9
N5-C6-C7	112.5
C6-C7-C8	122.8
C6-C7-C12	119.8
C8-C7-C12	117.4
C7-C8-C9	118.9
C8-C9-N10	124.2
C9-N10-C11	116.4
N10-C11-C12	123.8
C11-C12-C7	119.3

### CNC[C@](C)(Oc1cnco1)[C@H]1[C@H]2CCCO[C@H]2S[C@H]1C(F)F

bond	length (Å)
C1-N2	1.457
N2-C3	1.453
C3-C4	1.534
C4-C5	1.518
C4-O6	1.462
O6-C7	1.332
C7:C8	1.351
C8:N9	1.393
N9:C10	1.287
C10:O11	1.356
C4-C12	1.534
C12-C13	1.536
C13-C14	1.526
C14-C15	1.533
C15-C16	1.532
C16-O17	1.423
O17-C18	1.411
C18-S19	1.819
S19-C20	1.822
C20-C21	1.523
C21-F22	1.366
C21-F23	1.358
O11:C7	1.374
C20-C12	1.544
C18-C13	1.538
C1-H24	1.089
C1-H25	1.097
C1-H26	1.087
N2-H27	1.012
C3-H28	1.090
C3-H29	1.099
C5-H30	1.090
C5-H31	1.088
C5-H32	1.086
C8-H33	1.073
C10-H34	1.075
C12-H35	1.096
C13-H36	1.095
C14-H37	1.090
C14-H38	1.086
C15-H39	1.089
C15-H40	1.092
C16-H41	1.096
C16-H42	1.086
C18-H43	1.095
C20-H44	1.090
C21-H45	1.085

angle	value (degrees)
C1-N2-C3	111.6
N2-C3-C4	112.4
C3-C4-C5	110.2
C3-C4-O6	107.0
C3-C4-C12	110.7
C5-C4-O6	111.5
C5-C4-C12	111.4
O6-C4-C12	105.8
C4-O6-C7	118.2
O6-C7-C8	133.7
O6-C7-O11	117.8
C8-C7-O11	108.3
C7-C8-N9	108.7
C8-N9-C10	104.4